## Computed conformers (isolated molecules, atoms numbered as in the SMILES, hydrogens last, machine-learned potential, ±0.1 kcal/mol)

### Cc1ccc(C(=O)CCC(=O)OC(F)(F)F)cc1

| conformer | shape | relative energy (kcal/mol) |
| --- | --- | --- |
| 1 | C4-C5-C6-O7 -2°; C5-C6-C8-C9 -179°; C6-C8-C9-C10 66°; C8-C9-C10-O11 23°; C9-C10-O12-C13 -178° | 0.00 |
| 2 | C4-C5-C6-O7 0°; C5-C6-C8-C9 180°; C6-C8-C9-C10 -180°; C8-C9-C10-O11 0°; C9-C10-O12-C13 -180° | 0.60 |
| 3 | C4-C5-C6-O7 -1°; C5-C6-C8-C9 -179°; C6-C8-C9-C10 -57°; C8-C9-C10-O11 152°; C9-C10-O12-C13 180° | 1.10 |
| 4 | C4-C5-C6-O7 1°; C5-C6-C8-C9 -179°; C6-C8-C9-C10 -179°; C8-C9-C10-O11 -106°; C9-C10-O12-C13 -178° | 1.68 |

### O=C[C@H](O)[C@H](O)CCCO

| conformer | shape | relative energy (kcal/mol) |
| --- | --- | --- |
| 1 | O1-C2-C3-O4 0°; C2-C3-O4-H13 1°; C2-C3-C5-O6 -57°; C3-C5-O6-H15 -178°; C3-C5-C7-C8 -167°; hydrogen bond O4-H···O1 2.00 Å; hydrogen bond O6-H···O10 1.80 Å | 0.00 |
| 2 | O1-C2-C3-O4 0°; C2-C3-O4-H13 5°; C2-C3-C5-O6 -172°; C3-C5-O6-H15 -75°; C3-C5-C7-C8 56°; hydrogen bond O4-H···O1 2.01 Å; hydrogen bond O6-H···O10 1.79 Å; hydrogen bond O10-H···O4 1.94 Å | 0.69 |
| 3 | O1-C2-C3-O4 -3°; C2-C3-O4-H13 5°; C2-C3-C5-O6 -63°; C3-C5-O6-H15 -71°; C3-C5-C7-C8 53°; hydrogen bond O4-H···O1 2.02 Å; hydrogen bond O6-H···O10 1.82 Å | 1.08 |
| 4 | O1-C2-C3-O4 -1°; C2-C3-O4-H13 2°; C2-C3-C5-O6 -60°; C3-C5-O6-H15 -127°; C3-C5-C7-C8 53°; hydrogen bond O4-H···O1 2.02 Å; hydrogen bond O6-H···O10 1.94 Å | 1.77 |
| 5 | O1-C2-C3-O4 -1°; C2-C3-O4-H13 3°; C2-C3-C5-O6 -62°; C3-C5-O6-H15 173°; C3-C5-C7-C8 48°; hydrogen bond O4-H···O1 2.02 Å; hydrogen bond O10-H···O6 1.90 Å | 2.31 |